## Calculated reaction thermochemistry (gas phase, 298.15 K, from a machine-learned potential, ±2 kJ/mol)

{"reaction": "CN(C)CC(=O)CS + C = CCS + CN(C)CC=O", "reaction_enthalpy_kj_per_mol": 39}
{"reaction": "CN(C)CC(=O)CS + NO = CN(C)CC(CS)=NO + O", "reaction_enthalpy_kj_per_mol": -52}